## Proton affinities (calculated, isolated molecules, 298.15 K, ±0.5 kcal/mol)

### Nc1cccnc1N

| ion formed | atom | proton affinity (kcal/mol) |
| --- | --- | --- |
| Nc1ccc[nH+]c1N | N | 228.8 |
| Nc1cccnc1[NH3+] | N | 212.1 |
| Nc1ncccc1[NH3+] | N | 208.3 |

### Nc1ncccc1C(=O)O

| ion formed | atom | proton affinity (kcal/mol) |
| --- | --- | --- |
| Nc1[nH+]cccc1C(=O)O | N | 223.2 |
| [NH3+]c1ncccc1C(=O)O | N | 210.1 |

### Nc1ncccc1CO

| ion formed | atom | proton affinity (kcal/mol) |
| --- | --- | --- |
| Nc1[nH+]cccc1CO | N | 230.2 |
| [NH3+]c1ncccc1CO | N | 217.0 |

### O=C(O)c1cccnc1C(F)(F)F

| ion formed | atom | proton affinity (kcal/mol) |
| --- | --- | --- |
| O=C(O)c1ccc[nH+]c1C(F)(F)F | N | 210.2 |
| OC(=[OH+])c1cccnc1C(F)(F)F | O | 192.1 |

### O=C(O)c1cccnc1O

| ion formed | atom | proton affinity (kcal/mol) |
| --- | --- | --- |
| O=C(O)c1ccc[nH+]c1O | N | 221.2 |
| OC(=[OH+])c1cccnc1O | O | 201.9 |
| O=C([OH2+])c1cccnc1O | O | 179.8 |

### O=C(O)c1cccnc1S

| ion formed | atom | proton affinity (kcal/mol) |
| --- | --- | --- |
| O=C(O)c1ccc[nH+]c1S | N | 219.2 |
| OC(=[OH+])c1cccnc1S | O | 197.4 |
| O=C(O)c1cccnc1[SH2+] | S | 192.0 |